**Geometry of C=CCSCc1ccccc1, C10H12S (computed, gas phase, Å, at the energy minimum)**

Rotational constants (GHz): 1.545, 0.673, 0.540

23
C10H12S
H -3.57 -1.42 0.78
H 1.54 -0.83 -1.20
C -2.50 -1.31 0.85
C -1.74 -1.18 -0.30
C -0.51 -1.15 2.19
C -0.35 -1.05 -0.22
H -2.21 -1.18 -1.27
C 2.25 1.91 0.18
S 0.02 0.47 -2.53
H -0.07 2.72 -1.92
H 1.60 1.71 1.03
H 2.42 2.20 -1.89
C 0.25 -1.03 1.03
C 1.76 2.01 -1.05
H 0.37 -1.80 -2.10
H 1.33 -0.92 1.10
H -0.29 1.70 -0.49
H -0.03 -1.13 3.16
C -1.89 -1.29 2.10
H -2.48 -1.38 3.00
C 0.31 1.85 -1.39
H 3.30 2.03 0.38
C 0.49 -0.92 -1.46